# Isomers, computed (gas phase, 298.15 K)

## C6H6F3NO3 (±0.2 kcal/mol)

isomer	relative enthalpy (kcal/mol)
NC(=O)/C=C/[C@H](C=O)OC(F)(F)F	0.0
NC(=O)/C=C\[C@H](C=O)OC(F)(F)F	0.2

## C14H16N6OS (±0.9 kcal/mol)

isomer	relative enthalpy (kcal/mol)
C(=N\[C@H]1C[C@H]2CSCC[C@H]2c2nccnc2O1)/c1nnc[nH]1	0.0
CC(C)(C)c1ccc2nc([C@H](O)n3nnnc3S)cnc2c1	4.6
O=C(Nc1ccnnc1S)Nc1cnnc2c1CCCCC2	4.8
Cc1cc(CCCc2nnns2)oc1CNc1ncccn1	10.3
O=C(Nc1cnnnc1)c1ccnc(C[C@H]2CCNCS2)c1	19.0

## C10H16F3NO3 (±0.3 kcal/mol)

isomer	relative enthalpy (kcal/mol)
CO[C@H]1C[C@@H](OC(F)(F)F)C[C@H]2NCOC[C@@H]21	0.0
CO[C@H]1C[C@H](OC(F)(F)F)C[C@@H]2NCOC[C@@H]21	0.2
CO[C@H]1C[C@@H](OC(F)(F)F)C[C@H]2NCOC[C@H]21	3.1
CO[C@H]1C[C@H](OC(F)(F)F)C[C@H]2NCOC[C@@H]21	4.6

## C6H9F3O (±0.2 kcal/mol)

isomer	relative enthalpy (kcal/mol)
COCC/C=C/C(F)(F)F	0.0
COCC/C=C\C(F)(F)F	1.9

## C11H14N2O2 (±0.7 kcal/mol)

isomer	relative enthalpy (kcal/mol)
COc1ccc(CC(=N)NC(C)=O)cc1	0.0
CC(C)C(=N)Cc1ccc([N+](=O)[O-])cc1	64.1

## C9H14F3NO4 (±0.3 kcal/mol)

isomer	relative enthalpy (kcal/mol)
COC(=O)CO[C@H]1C[C@H](OC(F)(F)F)CCN1	0.0
COC(=O)CO[C@H]1C[C@@H](OC(F)(F)F)CCN1	2.6

## C13H23N3S (±0.3 kcal/mol)

isomer	relative enthalpy (kcal/mol)
C1N[C@H]2[C@@H](CC[C@H]3C[C@H]4N[C@H]4N3)CC[C@H]2CS1	0.0
C1N[C@H]2[C@H](CC[C@H]3C[C@H]4N[C@H]4N3)CC[C@H]2CS1	1.6

## C5H4ClF3O2 (±0.2 kcal/mol)

isomer	relative enthalpy (kcal/mol)
O=C(/C=C(\O)Cl)CC(F)(F)F	0.0
O=C(/C=C(/O)Cl)CC(F)(F)F	11.3